**Bond dissociation enthalpy by substituent, calculated (gas phase, 298.15 K, ±0.02 eV)**

| substituent | molecule | product | bond dissociation enthalpy (eV) |
| --- | --- | --- | --- |
| vinyl | C=CCNc1cccc(S)c1 | [CH2]C=C + [NH]c1cccc(S)c1 | 2.556 |
| ethynyl | C#CCNc1cccc(S)c1 | C#C[CH2] + [NH]c1cccc(S)c1 | 2.624 |
| phenyl | Sc1cccc(NCc2ccccc2)c1 | [NH]c1cccc(S)c1 + [CH2]c1ccccc1 | 2.679 |
| cyano | N#CCNc1cccc(S)c1 | [CH2]C#N + [NH]c1cccc(S)c1 | 2.755 |
| methylthio | CSCNc1cccc(S)c1 | [CH2]SC + [NH]c1cccc(S)c1 | 2.867 |
| formyl | O=CCNc1cccc(S)c1 | [CH2]C=O + [NH]c1cccc(S)c1 | 2.915 |
| dimethylamino | CN(C)CNc1cccc(S)c1 | [CH2]N(C)C + [NH]c1cccc(S)c1 | 2.962 |
| mercapto | SCNc1cccc(S)c1 | [CH2]S + [NH]c1cccc(S)c1 | 2.975 |
| acetyl | CC(=O)CNc1cccc(S)c1 | [CH2]C(C)=O + [NH]c1cccc(S)c1 | 3.001 |
| amino | NCNc1cccc(S)c1 | [CH2]N + [NH]c1cccc(S)c1 | 3.023 |
| carboxy | O=C(O)CNc1cccc(S)c1 | [CH2]C(=O)O + [NH]c1cccc(S)c1 | 3.024 |
| methoxycarbonyl | COC(=O)CNc1cccc(S)c1 | [CH2]C(=O)OC + [NH]c1cccc(S)c1 | 3.038 |
| acetamido | CC(=O)NCNc1cccc(S)c1 | [CH2]NC(C)=O + [NH]c1cccc(S)c1 | 3.082 |
| cyclopropyl | Sc1cccc(NCC2CC2)c1 | [NH]c1cccc(S)c1 + [CH2]C1CC1 | 3.106 |
| carbamoyl | NC(=O)CNc1cccc(S)c1 | [CH2]C(N)=O + [NH]c1cccc(S)c1 | 3.124 |
| H | CNc1cccc(S)c1 | [CH3] + [NH]c1cccc(S)c1 | 3.149 |
| methyl | CCNc1cccc(S)c1 | [CH2]C + [NH]c1cccc(S)c1 | 3.187 |
| ethyl | CCCNc1cccc(S)c1 | [CH2]CC + [NH]c1cccc(S)c1 | 3.200 |
| trifluoromethyl | FC(F)(F)CNc1cccc(S)c1 | [CH2]C(F)(F)F + [NH]c1cccc(S)c1 | 3.209 |
| tert-butyl | CC(C)(C)CNc1cccc(S)c1 | [CH2]C(C)(C)C + [NH]c1cccc(S)c1 | 3.213 |
| isopropyl | CC(C)CNc1cccc(S)c1 | [CH2]C(C)C + [NH]c1cccc(S)c1 | 3.219 |
| methoxy | COCNc1cccc(S)c1 | [CH2]OC + [NH]c1cccc(S)c1 | 3.237 |
| hydroxymethyl | OCCNc1cccc(S)c1 | [CH2]CO + [NH]c1cccc(S)c1 | 3.249 |
| chloro | Sc1cccc(NCCl)c1 | [NH]c1cccc(S)c1 + [CH2]Cl | 3.253 |
| hydroxy | OCNc1cccc(S)c1 | [CH2]O + [NH]c1cccc(S)c1 | 3.256 |
| benzyl | Sc1cccc(NCCc2ccccc2)c1 | [NH]c1cccc(S)c1 + [CH2]Cc1ccccc1 | 3.289 |
| aminomethyl | NCCNc1cccc(S)c1 | [CH2]CN + [NH]c1cccc(S)c1 | 3.297 |
| nitro | O=[N+]([O-])CNc1cccc(S)c1 | [CH2][N+](=O)[O-] + [NH]c1cccc(S)c1 | 3.303 |
| bromo | Sc1cccc(NCBr)c1 | [NH]c1cccc(S)c1 + [CH2]Br | 3.326 |
| methylsulfonyl | CS(=O)(=O)CNc1cccc(S)c1 | [CH2]S(C)(=O)=O + [NH]c1cccc(S)c1 | 3.332 |
| acetoxy | CC(=O)OCNc1cccc(S)c1 | [CH2]OC(C)=O + [NH]c1cccc(S)c1 | 3.406 |
| fluoro | FCNc1cccc(S)c1 | [CH2]F + [NH]c1cccc(S)c1 | 3.507 |

| substituent | molecule | product | bond dissociation enthalpy (eV) |
| --- | --- | --- | --- |
| H | O=[N+]([O-])c1cccnc1 | O=[N+]([O-])c1c[c]cnc1 + [H] | 4.942 |
| tert-butyl | CC(C)(C)c1ncccc1[N+](=O)[O-] | CC(C)(C)c1nc[c]cc1[N+](=O)[O-] + [H] | 4.953 |
| aminomethyl | NCc1ncccc1[N+](=O)[O-] | NCc1nc[c]cc1[N+](=O)[O-] + [H] | 4.953 |
| benzyl | O=[N+]([O-])c1cccnc1Cc1ccccc1 | O=[N+]([O-])c1c[c]cnc1Cc1ccccc1 + [H] | 4.953 |
| isopropyl | CC(C)c1ncccc1[N+](=O)[O-] | CC(C)c1nc[c]cc1[N+](=O)[O-] + [H] | 4.954 |
| ethyl | CCc1ncccc1[N+](=O)[O-] | CCc1nc[c]cc1[N+](=O)[O-] + [H] | 4.954 |
| methyl | Cc1ncccc1[N+](=O)[O-] | Cc1nc[c]cc1[N+](=O)[O-] + [H] | 4.954 |
| methoxycarbonyl | COC(=O)c1ncccc1[N+](=O)[O-] | COC(=O)c1nc[c]cc1[N+](=O)[O-] + [H] | 4.957 |
| acetyl | CC(=O)c1ncccc1[N+](=O)[O-] | CC(=O)c1nc[c]cc1[N+](=O)[O-] + [H] | 4.957 |
| phenyl | O=[N+]([O-])c1cccnc1-c1ccccc1 | O=[N+]([O-])c1c[c]cnc1-c1ccccc1 + [H] | 4.957 |
| formyl | O=Cc1ncccc1[N+](=O)[O-] | O=Cc1nc[c]cc1[N+](=O)[O-] + [H] | 4.958 |
| ethynyl | C#Cc1ncccc1[N+](=O)[O-] | C#Cc1nc[c]cc1[N+](=O)[O-] + [H] | 4.960 |
| methylsulfonyl | CS(=O)(=O)c1ncccc1[N+](=O)[O-] | CS(=O)(=O)c1nc[c]cc1[N+](=O)[O-] + [H] | 4.962 |
| vinyl | C=Cc1ncccc1[N+](=O)[O-] | C=Cc1nc[c]cc1[N+](=O)[O-] + [H] | 4.963 |
| carbamoyl | NC(=O)c1ncccc1[N+](=O)[O-] | NC(=O)c1nc[c]cc1[N+](=O)[O-] + [H] | 4.966 |
| cyclopropyl | O=[N+]([O-])c1cccnc1C1CC1 | O=[N+]([O-])c1c[c]cnc1C1CC1 + [H] | 4.966 |
| trifluoromethyl | O=[N+]([O-])c1cccnc1C(F)(F)F | O=[N+]([O-])c1c[c]cnc1C(F)(F)F + [H] | 4.970 |
| cyano | N#Cc1ncccc1[N+](=O)[O-] | N#Cc1nc[c]cc1[N+](=O)[O-] + [H] | 4.973 |
| bromo | O=[N+]([O-])c1cccnc1Br | O=[N+]([O-])c1c[c]cnc1Br + [H] | 4.979 |
| hydroxymethyl | O=[N+]([O-])c1cccnc1CO | O=[N+]([O-])c1c[c]cnc1CO + [H] | 4.980 |
| carboxy | O=C(O)c1ncccc1[N+](=O)[O-] | O=C(O)c1nc[c]cc1[N+](=O)[O-] + [H] | 4.982 |
| methylthio | CSc1ncccc1[N+](=O)[O-] | CSc1nc[c]cc1[N+](=O)[O-] + [H] | 4.983 |
| mercapto | O=[N+]([O-])c1cccnc1S | O=[N+]([O-])c1c[c]cnc1S + [H] | 4.983 |
| chloro | O=[N+]([O-])c1cccnc1Cl | O=[N+]([O-])c1c[c]cnc1Cl + [H] | 4.985 |
| acetoxy | CC(=O)Oc1ncccc1[N+](=O)[O-] | CC(=O)Oc1nc[c]cc1[N+](=O)[O-] + [H] | 4.989 |
| nitro | O=[N+]([O-])c1cccnc1[N+](=O)[O-] | O=[N+]([O-])c1c[c]cnc1[N+](=O)[O-] + [H] | 4.993 |
| methoxy | COc1ncccc1[N+](=O)[O-] | COc1nc[c]cc1[N+](=O)[O-] + [H] | 5.003 |
| hydroxy | O=[N+]([O-])c1cccnc1O | O=[N+]([O-])c1c[c]cnc1O + [H] | 5.003 |
| dimethylamino | CN(C)c1ncccc1[N+](=O)[O-] | CN(C)c1nc[c]cc1[N+](=O)[O-] + [H] | 5.003 |
| amino | Nc1ncccc1[N+](=O)[O-] | Nc1nc[c]cc1[N+](=O)[O-] + [H] | 5.006 |
| fluoro | O=[N+]([O-])c1cccnc1F | O=[N+]([O-])c1c[c]cnc1F + [H] | 5.006 |
| acetamido | CC(=O)Nc1ncccc1[N+](=O)[O-] | CC(=O)Nc1nc[c]cc1[N+](=O)[O-] + [H] | 5.006 |